Calculated geometry and vibrations (gas phase, Å, at the energy minimum):

CC(=O)N[C@H]1C[C@H](/C=N\O)[C@@H](C)c2nonc21, C10H14N4O3:

31
C10H14N4O3
C -1.288 -1.791 3.423
C -0.421 -0.703 2.843
O 0.627 -0.357 3.356
N -0.879 -0.127 1.695
C -0.184 1.021 1.133
C 1.107 0.608 0.415
C 0.833 -0.063 -0.942
C 2.104 -0.645 -1.478
N 2.619 -1.769 -1.159
O 1.814 -2.446 -0.231
C 0.231 0.927 -1.951
C -0.221 0.255 -3.241
C -0.891 1.638 -1.267
N -1.862 2.291 -1.840
O -2.651 2.752 -0.814
N -2.156 2.370 0.404
C -1.077 1.691 0.140
H -1.646 -1.462 4.397
H -2.139 -2.041 2.793
H -0.676 -2.676 3.573
H -1.819 -0.317 1.396
H 0.065 1.702 1.947
H 1.722 1.499 0.259
H 1.658 -0.066 1.066
H 0.126 -0.881 -0.780
H 2.700 -0.080 -2.186
H 2.317 -3.250 -0.078
H 1.000 1.673 -2.186
H 0.617 -0.242 -3.728
H -0.643 0.983 -3.930
H -0.985 -0.493 -3.029

Vibrational wavenumbers, cm⁻¹: 22, 31, 48, 57, 66, 97, 131, 168, 188, 195, 221, 234, 263, 326, 335, 351, 379, 400, 425, 447, 479, 504, 557, 587, 624, 631, 661, 712, 722, 768, 793, 870, 870, 901, 913, 920, 934, 973, 1005, 1012, 1031, 1060, 1062, 1076, 1113, 1126, 1139, 1172, 1236, 1244, 1255, 1266, 1288, 1334, 1336, 1355, 1364, 1366, 1386, 1407, 1407, 1422, 1443, 1480, 1489, 1493, 1501, 1505, 1527, 1543, 1620, 1706, 1750, 3009, 3034, 3044, 3050, 3059, 3073, 3120, 3135, 3137, 3144, 3151, 3160, 3650, 3844
Zero-point energy: 651.6 kJ/mol
Entropy at 298.15 K (vibrations below 60 cm^-1 counted as 60): 544.4 J/(mol K)
Rotational constants (GHz): 0.526, 0.440, 0.268

CC(=O)N[C@H]1C[C@H](/C=N\O)CCS1, C8H14N2O2S:

27
C8H14N2O2S
C -1.175 -2.824 -2.305
C -0.053 -1.867 -1.991
O 0.629 -1.349 -2.858
N 0.158 -1.620 -0.667
C 1.333 -0.871 -0.241
C 1.153 0.628 -0.458
C 0.069 1.247 0.420
C -0.106 2.693 0.071
N -1.143 3.408 0.279
O -2.160 2.657 0.897
C 0.390 1.100 1.912
C 0.453 -0.360 2.326
S 1.753 -1.283 1.465
H -1.728 -2.443 -3.159
H -0.743 -3.784 -2.584
H -1.852 -2.971 -1.466
H -0.289 -2.211 0.011
H 2.186 -1.206 -0.834
H 0.915 0.774 -1.512
H 2.110 1.117 -0.261
H -0.881 0.743 0.228
H 0.705 3.238 -0.398
H -2.871 3.299 0.956
H 1.346 1.583 2.129
H -0.383 1.603 2.493
H -0.513 -0.842 2.165
H 0.697 -0.459 3.383

Vibrational wavenumbers, cm⁻¹: 34, 47, 62, 67, 89, 124, 179, 188, 235, 240, 302, 325, 369, 404, 429, 434, 440, 473, 577, 584, 618, 666, 686, 713, 766, 823, 876, 890, 920, 934, 964, 995, 1011, 1033, 1059, 1065, 1104, 1125, 1148, 1181, 1215, 1241, 1270, 1283, 1311, 1329, 1334, 1340, 1356, 1385, 1388, 1404, 1415, 1473, 1476, 1481, 1492, 1494, 1516, 1706, 1746, 3035, 3037, 3043, 3054, 3057, 3067, 3093, 3096, 3106, 3136, 3158, 3164, 3637, 3845
Zero-point energy: 588.3 kJ/mol
Entropy at 298.15 K (vibrations below 60 cm^-1 counted as 60): 497.3 J/(mol K)
Rotational constants (GHz): 0.850, 0.483, 0.369

CC(=O)N[C@H]1C[C@H](C=O)C[C@H]1O, C8H13NO3:

25
C8H13NO3
C -0.345 1.800 3.135
C -0.147 1.275 1.737
O -0.119 2.027 0.766
N -0.016 -0.062 1.616
C 0.077 -0.762 0.347
C -1.191 -0.623 -0.512
C -0.689 -0.633 -1.952
C -0.389 -2.018 -2.456
O -0.421 -3.017 -1.777
C 0.622 0.164 -1.869
C 1.274 -0.321 -0.571
O 2.165 0.601 -0.005
H 0.334 2.633 3.292
H -0.184 1.046 3.902
H -1.363 2.178 3.216
H 0.021 -0.606 2.457
H 0.219 -1.809 0.601
H -1.904 -1.420 -0.311
H -1.658 0.339 -0.309
H -1.385 -0.169 -2.654
H -0.089 -2.076 -3.519
H 1.273 0.032 -2.733
H 0.387 1.223 -1.769
H 1.873 -1.210 -0.775
H 1.657 1.409 0.143

Vibrational wavenumbers, cm⁻¹: 54, 60, 78, 88, 125, 145, 198, 266, 294, 316, 360, 419, 443, 452, 520, 576, 590, 630, 662, 712, 754, 782, 844, 919, 931, 941, 976, 989, 1021, 1035, 1063, 1103, 1107, 1147, 1164, 1192, 1205, 1230, 1291, 1308, 1318, 1330, 1352, 1367, 1390, 1401, 1410, 1416, 1470, 1478, 1479, 1493, 1496, 1570, 1712, 1772, 2918, 3056, 3059, 3064, 3065, 3079, 3102, 3116, 3134, 3140, 3155, 3667, 3732
Zero-point energy: 554.7 kJ/mol
Entropy at 298.15 K (vibrations below 60 cm^-1 counted as 60): 456.8 J/(mol K)
Rotational constants (GHz): 1.886, 0.605, 0.557

CC(=O)N[C@H]1C[C@](CC(F)F)(NN)CS[C@](CO)([C@H](C)CCl)C1, C14H26ClF2N3O2S:

49
C14H26ClF2N3O2S
C -1.773 4.305 -0.934
C -1.266 3.089 -0.200
O -1.110 3.083 1.012
N -0.993 2.006 -0.968
C -0.531 0.730 -0.424
C -0.598 -0.238 -1.610
C -0.415 -1.735 -1.366
C -0.320 -2.502 -2.696
C -1.248 -2.144 -3.831
F -2.540 -2.032 -3.442
F -0.904 -0.943 -4.393
N -1.599 -2.199 -0.639
N -1.474 -3.575 -0.265
C 0.902 -2.057 -0.624
S 0.855 -1.739 1.148
C 1.372 0.019 1.292
C 2.909 0.021 1.191
O 3.557 -0.642 2.247
C 0.911 0.437 2.718
C -0.599 0.408 2.946
C 1.460 1.813 3.083
Cl 1.271 2.129 4.836
C 0.881 0.917 0.149
H -1.147 5.154 -0.671
H -2.783 4.517 -0.590
H -1.782 4.181 -2.014
H -1.174 2.061 -1.954
H -1.220 0.439 0.369
H -1.577 -0.120 -2.078
H 0.150 0.087 -2.338
H 0.691 -2.408 -3.100
H -0.479 -3.555 -2.461
H -1.205 -2.886 -4.628
H -1.682 -1.635 0.200
H -1.111 -3.655 0.679
H -2.405 -3.966 -0.270
H 1.746 -1.540 -1.084
H 1.094 -3.127 -0.704
H 3.185 -0.413 0.224
H 3.278 1.047 1.195
H 3.221 -1.545 2.254
H 1.382 -0.276 3.399
H -1.090 1.207 2.393
H -1.027 -0.551 2.659
H -0.803 0.561 4.004
H 0.917 2.605 2.572
H 2.525 1.898 2.896
H 0.960 1.943 0.505
H 1.584 0.828 -0.687

Vibrational wavenumbers, cm⁻¹: 25, 36, 40, 45, 57, 73, 76, 83, 99, 103, 116, 139, 154, 158, 169, 186, 201, 224, 238, 254, 264, 277, 286, 297, 305, 320, 322, 348, 364, 370, 390, 408, 420, 438, 445, 456, 474, 495, 511, 540, 584, 621, 636, 641, 702, 731, 761, 779, 783, 798, 812, 856, 866, 883, 896, 907, 937, 943, 970, 981, 1006, 1008, 1022, 1041, 1049, 1061, 1086, 1096, 1106, 1116, 1122, 1133, 1147, 1162, 1167, 1188, 1191, 1221, 1227, 1247, 1256, 1270, 1287, 1300, 1312, 1316, 1325, 1336, 1352, 1364, 1376, 1382, 1384, 1399, 1405, 1409, 1410, 1417, 1421, 1424, 1430, 1449, 1472, 1477, 1480, 1487, 1491, 1495, 1512, 1517, 1528, 1531, 1550, 1671, 1732, 3000, 3014, 3032, 3047, 3047, 3053, 3053, 3058, 3082, 3083, 3087, 3093, 3097, 3103, 3105, 3107, 3130, 3143, 3143, 3149, 3168, 3456, 3485, 3575, 3643, 3769
Zero-point energy: 1084.9 kJ/mol
Entropy at 298.15 K (vibrations below 60 cm^-1 counted as 60): 716.4 J/(mol K)
Rotational constants (GHz): 0.309, 0.142, 0.114

CC(=O)N[C@H]1C[C@H](C[C@@H](O)C(=O)O)C[C@H]1C(=O)O, C11H17NO6:

35
C11H17NO6
C 2.914 2.614 -0.175
C 2.413 1.371 0.519
O 2.511 1.213 1.724
N 1.817 0.452 -0.285
C 1.344 -0.807 0.264
C 0.027 -0.626 1.015
C -1.004 -0.419 -0.102
C -2.446 -0.752 0.255
C -3.056 0.099 1.369
O -2.520 -0.234 2.624
C -2.847 1.573 1.108
O -2.231 2.301 1.843
O -3.417 1.982 -0.035
C -0.487 -1.286 -1.276
C 0.920 -1.768 -0.865
C 1.895 -1.805 -2.007
O 2.044 -0.919 -2.816
O 2.627 -2.930 -2.032
H 2.958 2.507 -1.256
H 3.900 2.854 0.212
H 2.247 3.439 0.072
H 1.887 0.550 -1.284
H 2.123 -1.230 0.899
H 0.086 0.197 1.722
H -0.197 -1.536 1.576
H -0.956 0.628 -0.413
H -2.516 -1.793 0.581
H -3.071 -0.645 -0.634
H -4.137 -0.070 1.381
H -2.126 0.569 2.985
H -3.235 2.927 -0.115
H -0.439 -0.712 -2.200
H -1.140 -2.141 -1.454
H 0.869 -2.763 -0.428
H 3.241 -2.842 -2.773

Vibrational wavenumbers, cm⁻¹: 16, 25, 34, 54, 58, 65, 86, 98, 114, 122, 156, 182, 226, 263, 277, 317, 321, 352, 373, 387, 439, 451, 484, 505, 518, 593, 613, 623, 630, 647, 661, 678, 710, 766, 791, 827, 848, 879, 908, 916, 957, 977, 986, 1015, 1016, 1034, 1060, 1078, 1097, 1121, 1141, 1151, 1170, 1180, 1214, 1215, 1257, 1268, 1284, 1302, 1307, 1315, 1322, 1330, 1340, 1356, 1360, 1381, 1392, 1408, 1411, 1440, 1464, 1480, 1485, 1491, 1496, 1504, 1552, 1744, 1792, 1811, 3025, 3032, 3042, 3055, 3055, 3058, 3080, 3088, 3101, 3116, 3135, 3141, 3154, 3603, 3757, 3758, 3769
Zero-point energy: 757.8 kJ/mol
Entropy at 298.15 K (vibrations below 60 cm^-1 counted as 60): 592.3 J/(mol K)
Rotational constants (GHz): 0.563, 0.267, 0.219